## Computed conformers of CSCO[SiH2]C(N)=O (isolated molecules, atoms numbered as in the SMILES, hydrogens last, from a machine-learned potential, ±0.4 kJ/mol)

| conformer | shape | ΔE (kJ/mol) |
| --- | --- | --- |
| 1 | C1-S2-C3-O4 64°; S2-C3-O4-Si5 97°; C3-O4-Si5-C6 -78°; O4-Si5-C6-N7 9°; Si5-C6-N7-H16 8° | 0.00 |
| 2 | C1-S2-C3-O4 66°; S2-C3-O4-Si5 44°; C3-O4-Si5-C6 163°; O4-Si5-C6-N7 -1°; Si5-C6-N7-H16 179° | 1.81 |
| 3 | C1-S2-C3-O4 -69°; S2-C3-O4-Si5 172°; C3-O4-Si5-C6 177°; O4-Si5-C6-N7 -1°; Si5-C6-N7-H16 -178° | 10.45 |